Effects of one substituent (computed, gas phase, 298.15 K, from a machine-learned potential, ±2 kJ/mol)

**Addition of water to the C≡N bond with O**

substituent: molecule, product, reaction enthalpy (kJ/mol)
methoxycarbonyl: COC(=O)CC(O)C#N, COC(=O)CC(O)C(N)=O, -101
formyl: N#CC(O)CC=O, NC(=O)C(O)CC=O, -104
propargyl: C#CCCC(O)C#N, C#CCCC(O)C(N)=O, -94
4-nitrophenyl: N#CC(O)Cc1ccc([N+](=O)[O-])cc1, NC(=O)C(O)Cc1ccc([N+](=O)[O-])cc1, -98
2-furyl: N#CC(O)Cc1ccco1, NC(=O)C(O)Cc1ccco1, -98
fluoro: N#CC(O)CF, NC(=O)C(O)CF, -105
nitro: N#CC(O)C[N+](=O)[O-], NC(=O)C(O)C[N+](=O)[O-], -110
4-methylphenyl: Cc1ccc(CC(O)C#N)cc1, Cc1ccc(CC(O)C(N)=O)cc1, -95
4-(trifluoromethyl)phenyl: N#CC(O)Cc1ccc(C(F)(F)F)cc1, NC(=O)C(O)Cc1ccc(C(F)(F)F)cc1, -97
trimethylsilyl: C[Si](C)(C)CC(O)C#N, C[Si](C)(C)CC(O)C(N)=O, -94
2-thienyl: N#CC(O)Cc1cccs1, NC(=O)C(O)Cc1cccs1, -97
H: CC(O)C#N, CC(O)C(N)=O, -92
4-aminophenyl: N#CC(O)Cc1ccc(N)cc1, NC(=O)C(O)Cc1ccc(N)cc1, -94
aminomethyl: N#CC(O)CCN, NCCC(O)C(N)=O, -93
allyl: C=CCCC(O)C#N, C=CCCC(O)C(N)=O, -90
cyclopropyl: N#CC(O)CC1CC1, NC(=O)C(O)CC1CC1, -92
methoxymethyl: COCCC(O)C#N, COCCC(O)C(N)=O, -94
difluoromethyl: N#CC(O)CC(F)F, NC(=O)C(O)CC(F)F, -99
phenyl: N#CC(O)Cc1ccccc1, NC(=O)C(O)Cc1ccccc1, -95
amino: N#CC(O)CN, NCC(O)C(N)=O, -96

**Bond dissociation enthalpy**

substituent: molecule, product, bond dissociation enthalpy (kJ/mol)
ethyl: C#CCC(=O)N(C)CCC, C#CCC(=O)[N]C + [CH2]CC, 378
fluoro: C#CCC(=O)N(C)CF, C#CCC(=O)[N]C + [CH2]F, 401
amino: C#CCC(=O)N(C)CN, C#CCC(=O)[N]C + [CH2]N, 362
chloro: C#CCC(=O)N(C)CCl, C#CCC(=O)[N]C + [CH2]Cl, 378
trifluoromethyl: C#CCC(=O)N(C)CC(F)(F)F, C#CCC(=O)[N]C + [CH2]C(F)(F)F, 378
formyl: C#CCC(=O)N(C)CC=O, C#CCC(=O)[N]C + [CH2]C=O, 345
bromo: C#CCC(=O)N(C)CBr, C#CCC(=O)[N]C + [CH2]Br, 384
cyclopropyl: C#CCC(=O)N(C)CC1CC1, C#CCC(=O)[N]C + [CH2]C1CC1, 367
H: C#CCC(=O)N(C)C, C#CCC(=O)[N]C + [CH3], 371
methoxycarbonyl: C#CCC(=O)N(C)CC(=O)OC, C#CCC(=O)[N]C + [CH2]C(=O)OC, 359
phenyl: C#CCC(=O)N(C)Cc1ccccc1, C#CCC(=O)[N]C + [CH2]c1ccccc1, 328
dimethylamino: C#CCC(=O)N(C)CN(C)C, C#CCC(=O)[N]C + [CH2]N(C)C, 353
mercapto: C#CCC(=O)N(C)CS, C#CCC(=O)[N]C + [CH2]S, 356
hydroxy: C#CCC(=O)N(C)CO, C#CCC(=O)[N]C + [CH2]O, 385
methylthio: C#CCC(=O)N(C)CSC, C#CCC(=O)[N]C + [CH2]SC, 352
methyl: C#CCC(=O)N(C)CC, C#CCC(=O)[N]C + [CH2]C, 375
vinyl: C#CCC(=O)N(C)CC=C, C#CCC(=O)[N]C + [CH2]C=C, 318
benzyl: C#CCC(=O)N(C)CCc1ccccc1, C#CCC(=O)[N]C + [CH2]Cc1ccccc1, 387
aminomethyl: C#CCC(=O)N(C)CCN, C#CCC(=O)[N]C + [CH2]CN, 383
methylsulfonyl: C#CCC(=O)N(C)CS(C)(=O)=O, C#CCC(=O)[N]C + [CH2]S(C)(=O)=O, 392

**Deprotonation enthalpy**

substituent: molecule, product, deprotonation enthalpy (kJ/mol)
methyl: CSc1nc(C)c[nH]1, CSc1nc(C)c[n-]1, 1448
bromo: CSc1nc(Br)c[nH]1, CSc1nc(Br)c[n-]1, 1403
methylsulfonyl: CSc1nc(S(C)(=O)=O)c[nH]1, CSc1nc(S(C)(=O)=O)c[n-]1, 1367
acetyl: CSc1nc(C(C)=O)c[nH]1, CSc1nc(C(C)=O)c[n-]1, 1392
formyl: CSc1nc(C=O)c[nH]1, CSc1nc(C=O)c[n-]1, 1383
vinyl: C=Cc1c[nH]c(SC)n1, C=Cc1c[n-]c(SC)n1, 1423
cyclopropyl: CSc1nc(C2CC2)c[nH]1, CSc1nc(C2CC2)c[n-]1, 1441
acetamido: CSc1nc(NC(C)=O)c[nH]1, CSc1nc(NC(C)=O)c[n-]1, 1420
benzyl: CSc1nc(Cc2ccccc2)c[nH]1, CSc1nc(Cc2ccccc2)c[n-]1, 1433
acetoxy: CSc1nc(OC(C)=O)c[nH]1, CSc1nc(OC(C)=O)c[n-]1, 1410
carboxy: CSc1nc(C(=O)O)c[nH]1, CSc1nc(C(=O)O)c[n-]1, 1368
chloro: CSc1nc(Cl)c[nH]1, CSc1nc(Cl)c[n-]1, 1407
amino: CSc1nc(N)c[nH]1, CSc1nc(N)c[n-]1, 1448
fluoro: CSc1nc(F)c[nH]1, CSc1nc(F)c[n-]1, 1420
hydroxymethyl: CSc1nc(CO)c[nH]1, CSc1nc(CO)c[n-]1, 1420
dimethylamino: CSc1nc(N(C)C)c[nH]1, CSc1nc(N(C)C)c[n-]1, 1445
ethynyl: C#Cc1c[nH]c(SC)n1, C#Cc1c[n-]c(SC)n1, 1407
tert-butyl: CSc1nc(C(C)(C)C)c[nH]1, CSc1nc(C(C)(C)C)c[n-]1, 1440
carbamoyl: CSc1nc(C(N)=O)c[nH]1, CSc1nc(C(N)=O)c[n-]1, 1397
methoxy: COc1c[nH]c(SC)n1, COc1c[n-]c(SC)n1, 1438